Calculated reaction enthalpies from bond strengths (gas phase, 298.15 K, bond dissociation enthalpies in kJ/mol, ±2 kJ/mol):

O=Cc1cc(Cl)cc(CO)c1 + Cl -> ClCl + O=Cc1cccc(CO)c1; broken Cl-C in O=Cc1cc(Cl)cc(CO)c1 404, Cl-H in Cl 431; formed Cl-Cl in ClCl 242, C-H in O=Cc1cccc(CO)c1 473; ΔH 835 - 715 = 120 kJ/mol

C#Cc1cccc(NC(=O)CCC)c1 + N -> CCCC(N)=O + C#Cc1cccc(N)c1; broken C-N in C#Cc1cccc(NC(=O)CCC)c1 351, N-H in N 449; formed C-N in CCCC(N)=O 412, N-H in C#Cc1cccc(N)c1 383; ΔH 800 - 795 = 5 kJ/mol

N#CCc1ccc(C(N)=O)cc1 + CCl -> CC#N + NC(=O)c1ccc(CCl)cc1; broken C-C in N#CCc1ccc(C(N)=O)cc1 444, C-Cl in CCl 350; formed C-C in CC#N 512, C-Cl in NC(=O)c1ccc(CCl)cc1 296; ΔH 794 - 808 = -14 kJ/mol

C#CC(N)C(=O)NCN(C)C + [H][H] -> C#CC(N)C(N)=O + CN(C)C; broken N-C in C#CC(N)C(=O)NCN(C)C 386, H-H in [H][H] 435; formed N-H in C#CC(N)C(N)=O 476, C-H in CN(C)C 387; ΔH 821 - 863 = -42 kJ/mol

CC(C)c1cccc(C=CCC=O)c1 + F -> O=CCC=CF + CC(C)c1ccccc1; broken C-C in CC(C)c1cccc(C=CCC=O)c1 487, F-H in F 570; formed C-F in O=CCC=CF 521, C-H in CC(C)c1ccccc1 470; ΔH 1057 - 991 = 66 kJ/mol

CN(C)c1cccc2cc(C(N)=O)[nH]c12 + C -> CN + CN(C)c1cccc2cc(C=O)[nH]c12; broken N-C in CN(C)c1cccc2cc(C(N)=O)[nH]c12 418, C-H in C 438; formed N-C in CN 352, C-H in CN(C)c1cccc2cc(C=O)[nH]c12 387; ΔH 856 - 739 = 117 kJ/mol